Binding of pairs of molecules (computed, gas phase, best geometry found, against the relaxed molecules far apart, machine-learned potential, ±0.4 kJ/mol):

pair	interaction energy (kJ/mol)
tetrahydrofuran (C1CCOC1) with hydrogen ([H][H])	-5.3
chlorine (ClCl) with neopentane (CC(C)(C)C)	-7.1
NCOCO with benzene (c1ccccc1)	-12.6